## Calculated electron affinities of radicals (isolated molecules, 298.15 K, machine-learned potential, ±0.02 eV)

radical: anion | electron affinity (eV)
- CC(C)c1cc(C[NH])ccn1: CC(C)c1cc(C[NH-])ccn1 | 1.218
- CC(C)c1cc([NH])ccn1: CC(C)c1cc([NH-])ccn1 | 2.267
- [CH2]S(=O)(=O)c1ccnc(C(C)C)c1: [CH2-]S(=O)(=O)c1ccnc(C(C)C)c1 | 2.652
- CC(C)c1ccnc(C([NH])=O)c1: CC(C)c1ccnc(C([NH-])=O)c1 | 2.912